Heats of reaction (calculated, gas phase, 298.15 K, from a machine-learned potential, ±3 kJ/mol)

reaction: heat of reaction (kJ/mol) | ΔG (kJ/mol) | log10 K
- C=CC1CCCCC1C(C)=O + chlorine, ClCl -> C=CC1C(Cl)CCCC1C(C)=O + hydrogen chloride, Cl: -126 | -123 | 21.5
- C=CC1CCCCC1C(C)=O + hydroxylamine, NO -> C=CC1CCCCC1C(C)=NO + water, O: -46 | -40 | 7.0
- C=CC1CCCCC1C(C)=O + hydrogen chloride, Cl -> CC(=O)C1CCCCC1CCCl: -58 | -13 | 2.2
- C=CC1CCCCC1C(C)=O + methane, C -> C=CC1CCCCC1C=O + ethane, CC: 43 | 39 | -6.7